## Calculated electron affinities of radicals (isolated molecules, 298.15 K, from a machine-learned potential, ±2 kJ/mol)

| radical | anion | electron affinity (kJ/mol) |
| --- | --- | --- |
| [CH2]C(=O)NC1CC(C(N)=O)CCC1=O | [CH2-]C(=O)NC1CC(C(N)=O)CCC1=O | 209.6 |
| CC(=O)[N]C1CC(C(N)=O)CCC1=O | CC(=O)[N-]C1CC(C(N)=O)CCC1=O | 333.4 |
| CC(=O)N[C]1CC(C(N)=O)CCC1=O | CC(=O)N[C-]1CC(C(N)=O)CCC1=O | 196.6 |
| CC(=O)NC1C[C](C(N)=O)CCC1=O | CC(=O)NC1C[C-](C(N)=O)CCC1=O | 179.1 |
| CC(=O)NC1CC(C([NH])=O)CCC1=O | CC(=O)NC1CC(C([NH-])=O)CCC1=O | 310.1 |
| CC(=O)NC1CC(C(N)=O)C[CH]C1=O | CC(=O)NC1CC(C(N)=O)C[CH-]C1=O | 222.7 |
| CSC1CCN([N]C(C)=O)C(=O)C1 | CSC1CCN([N-]C(C)=O)C(=O)C1 | 263.2 |
| [CH2]C(=O)NN1CCC(SC)CC1=O | [CH2-]C(=O)NN1CCC(SC)CC1=O | 193.0 |
| CSC1[CH]C(=O)N(NC(C)=O)CC1 | CSC1[CH-]C(=O)N(NC(C)=O)CC1 | 209.6 |
| O=C([N]C[N+](=O)[O-])c1cccc(O)c1 | O=C([N-]C[N+](=O)[O-])c1cccc(O)c1 | 361.5 |
| [O]c1cccc(C(=O)NC[N+](=O)[O-])c1 | O=C(NC[N+](=O)[O-])c1cccc([O-])c1 | 278.7 |
| [CH2]C(=O)Oc1ccnc(C(C)(C)C)c1 | [CH2-]C(=O)Oc1ccnc(C(C)(C)C)c1 | 237.6 |
| CC1[CH]C(=O)N1 | CC1[CH-]C(=O)N1 | 164.8 |
| CC1CC(=O)[N]1 | CC1CC(=O)[N-]1 | 265.1 |
| [CH2]C(=O)c1cccc(CC(C)(C)C)c1 | [CH2-]C(=O)c1cccc(CC(C)(C)C)c1 | 200.6 |
| [CH2]C(=O)OCC(=O)OCC(N)=O | [CH2-]C(=O)OCC(=O)OCC(N)=O | 258.1 |
| CC(=O)O[CH]C(=O)OCC(N)=O | CC(=O)O[CH-]C(=O)OCC(N)=O | 227.3 |
| CC(=O)OCC(=O)O[CH]C(N)=O | CC(=O)OCC(=O)O[CH-]C(N)=O | 186.7 |
| CC(=O)OCC(=O)OCC([NH])=O | CC(=O)OCC(=O)OCC([NH-])=O | 323.0 |
| CC[C](C(=O)NCOC(C)=O)S(C)(=O)=O | CC[C-](C(=O)NCOC(C)=O)S(C)(=O)=O | 291.9 |
| CCC(C(=O)[N]COC(C)=O)S(C)(=O)=O | CCC(C(=O)[N-]COC(C)=O)S(C)(=O)=O | 348.0 |
| [CH2]C(=O)OCNC(=O)C(CC)S(C)(=O)=O | [CH2-]C(=O)OCNC(=O)C(CC)S(C)(=O)=O | 234.5 |
| [CH2]S(=O)(=O)C(CC)C(=O)NCOC(C)=O | [CH2-]S(=O)(=O)C(CC)C(=O)NCOC(C)=O | 266.4 |
| [NH]C(C(=O)OCS)C1CC1 | [NH-]C(C(=O)OCS)C1CC1 | 144.6 |
| N[C](C(=O)OCS)C1CC1 | N[C-](C(=O)OCS)C1CC1 | 126.5 |
| NC(C(=O)OC[S])C1CC1 | NC(C(=O)OC[S-])C1CC1 | 242.9 |